## Reaction enthalpies from bond strengths (computed, gas phase, 298.15 K, bond dissociation enthalpies in kJ/mol, ±2 kJ/mol)

ClC1CCOC1 + bromine, BrBr -> ClC1COCC1Br + hydrogen bromide, Br
Broken: C-H in ClC1CCOC1 412.4, Br-Br in bromine, BrBr 192.5
Formed: C-Br in ClC1COCC1Br 287.0, H-Br in hydrogen bromide, Br 364.7
ΔH = 604.9 - 651.7 = -46.8 kJ/mol

CC(=O)C(=O)CS(C)=O + chlorine, ClCl -> CS(=O)CC(=O)C(=O)CCl + hydrogen chloride, Cl
Broken: C-H in CC(=O)C(=O)CS(C)=O 401.9, Cl-Cl in chlorine, ClCl 242.0
Formed: C-Cl in CS(=O)CC(=O)C(=O)CCl 311.1, H-Cl in hydrogen chloride, Cl 431.1
ΔH = 643.9 - 742.2 = -98.3 kJ/mol